Computed conformers of CC(=O)[C@@H]1CC[C@@H](F)C1 (isolated molecules, atoms numbered as in the SMILES, hydrogens last, from a machine-learned potential, ±0.1 kcal/mol):

| conformer | shape | relative energy (kcal/mol) |
| --- | --- | --- |
| 1 | C1-C2-C4-C5 -85° | 0.00 |
| 2 | C1-C2-C4-C5 -164° | 0.61 |
| 3 | C1-C2-C4-C5 -77° | 2.10 |
| 4 | C1-C2-C4-C5 47° | 2.59 |
| 5 | C1-C2-C4-C5 80° | 3.87 |